## Bond dissociation enthalpy by substituent, calculated (gas phase, 298.15 K, ±2 kJ/mol)

substituent      molecule                           product                                  bond dissociation enthalpy (kJ/mol)
carboxy          C=Cc1cccc2cc(C(=O)O)[nH]c12        C=Cc1cccc2c1[N]C(C(=O)O)=C2 + [H]        398.9
hydroxy          C=Cc1cccc2cc(O)[nH]c12             C=Cc1cccc2c1[N]C(O)=C2 + [H]             344.9
cyclopropyl      C=Cc1cccc2cc(C3CC3)[nH]c12         C=Cc1cccc2c1[N]C(C1CC1)=C2 + [H]         371.2
nitro            C=Cc1cccc2cc([N+](=O)[O-])[nH]c12  C=Cc1cccc2c1[N]C([N+](=O)[O-])=C2 + [H]  390.8
dimethylamino    C=Cc1cccc2cc(N(C)C)[nH]c12         C=Cc1cccc2c1[N]C(N(C)C)=C2 + [H]         338.0
chloro           C=Cc1cccc2cc(Cl)[nH]c12            C=Cc1cccc2c1[N]C(Cl)=C2 + [H]            370.6
acetamido        C=Cc1cccc2cc(NC(C)=O)[nH]c12       C=Cc1cccc2c1[N]C(NC(C)=O)=C2 + [H]       364.8
acetoxy          C=Cc1cccc2cc(OC(C)=O)[nH]c12       C=Cc1cccc2c1[N]C(OC(C)=O)=C2 + [H]       368.7
trifluoromethyl  C=Cc1cccc2cc(C(F)(F)F)[nH]c12      C=Cc1cccc2c1[N]C(C(F)(F)F)=C2 + [H]      382.2
tert-butyl       C=Cc1cccc2cc(C(C)(C)C)[nH]c12      C=Cc1cccc2c1[N]C(C(C)(C)C)=C2 + [H]      378.7
isopropyl        C=Cc1cccc2cc(C(C)C)[nH]c12         C=Cc1cccc2c1[N]C(C(C)C)=C2 + [H]         378.0
methylthio       C=Cc1cccc2cc(SC)[nH]c12            C=Cc1cccc2c1[N]C(SC)=C2 + [H]            374.5
benzyl           C=Cc1cccc2cc(Cc3ccccc3)[nH]c12     C=Cc1cccc2c1[N]C(Cc1ccccc1)=C2 + [H]     379.2
acetyl           C=Cc1cccc2cc(C(C)=O)[nH]c12        C=Cc1cccc2c1[N]C(C(C)=O)=C2 + [H]        392.3
vinyl            C=Cc1cc2cccc(C=C)c2[nH]1           C=CC1=Cc2cccc(C=C)c2[N]1 + [H]           379.5
hydroxymethyl    C=Cc1cccc2cc(CO)[nH]c12            C=Cc1cccc2c1[N]C(CO)=C2 + [H]            381.8
formyl           C=Cc1cccc2cc(C=O)[nH]c12           C=Cc1cccc2c1[N]C(C=O)=C2 + [H]           392.3
methoxy          C=Cc1cccc2cc(OC)[nH]c12            C=Cc1cccc2c1[N]C(OC)=C2 + [H]            347.4
bromo            C=Cc1cccc2cc(Br)[nH]c12            C=Cc1cccc2c1[N]C(Br)=C2 + [H]            372.2
fluoro           C=Cc1cccc2cc(F)[nH]c12             C=Cc1cccc2c1[N]C(F)=C2 + [H]             357.1

substituent    molecule                   product                            bond dissociation enthalpy (kJ/mol)
oxiranyl       Clc1ccc(C2CO2)cc1          Clc1c[c]c(C2CO2)cc1 + [H]          473.3
vinyl          C=Cc1ccc(Cl)cc1            C=Cc1[c]cc(Cl)cc1 + [H]            470.1
chloromethyl   ClCc1ccc(Cl)cc1            ClCc1[c]cc(Cl)cc1 + [H]            474.2
nitro          O=[N+]([O-])c1ccc(Cl)cc1   O=[N+]([O-])c1[c]cc(Cl)cc1 + [H]   484.6
nitrooxy       O=[N+]([O-])Oc1ccc(Cl)cc1  O=[N+]([O-])Oc1[c]cc(Cl)cc1 + [H]  482.0
acetamido      CC(=O)Nc1ccc(Cl)cc1        CC(=O)Nc1[c]cc(Cl)cc1 + [H]        473.3
phosphonooxy   O=P(O)(O)Oc1ccc(Cl)cc1     O=P(O)(O)Oc1[c]cc(Cl)cc1 + [H]     482.6
cyano          N#Cc1ccc(Cl)cc1            N#Cc1[c]cc(Cl)cc1 + [H]            480.2
methoxy        COc1ccc(Cl)cc1             COc1[c]cc(Cl)cc1 + [H]             472.0
allyl          C=CCc1ccc(Cl)cc1           C=CCc1[c]cc(Cl)cc1 + [H]           472.5
carboxymethyl  O=C(O)Cc1ccc(Cl)cc1        O=C(O)Cc1[c]cc(Cl)cc1 + [H]        472.4
methylthio     CSc1ccc(Cl)cc1             CSc1[c]cc(Cl)cc1 + [H]             466.4
methyl         Cc1ccc(Cl)cc1              Cc1[c]cc(Cl)cc1 + [H]              471.3
tert-butyl     CC(C)(C)c1ccc(Cl)cc1       CC(C)(C)c1[c]cc(Cl)cc1 + [H]       466.4
formyl         O=Cc1ccc(Cl)cc1            O=Cc1[c]cc(Cl)cc1 + [H]            475.2
hydroxymethyl  OCc1ccc(Cl)cc1             OCc1[c]cc(Cl)cc1 + [H]             469.4
azido          [N-]=[N+]=Nc1ccc(Cl)cc1    [N-]=[N+]=Nc1[c]cc(Cl)cc1 + [H]    476.8
mercapto       Sc1ccc(Cl)cc1              Sc1[c]cc(Cl)cc1 + [H]              472.8
cyanomethyl    N#CCc1ccc(Cl)cc1           N#CCc1[c]cc(Cl)cc1 + [H]           474.1
nitrosooxy     O=NOc1ccc(Cl)cc1           O=NOc1[c]cc(Cl)cc1 + [H]           478.0

substituent     molecule               product                         bond dissociation enthalpy (kJ/mol)
benzyl          C1=C(Cc2ccccc2)CCC1    [CH]1C=C(Cc2ccccc2)CC1 + [H]    353.5
H               C1=CCCC1               [CH]1C=CCC1 + [H]               352.2
isopropyl       CC(C)C1=CCCC1          CC(C)C1=C[CH]CC1 + [H]          354.1
vinyl           C=CC1=CCCC1            C=CC1=C[CH]CC1 + [H]            329.3
4-cyanophenyl   N#Cc1ccc(C2=CCCC2)cc1  N#Cc1ccc(C2=C[CH]CC2)cc1 + [H]  329.6
methylsulfinyl  CS(=O)C1=CCCC1         CS(=O)C1=C[CH]CC1 + [H]         350.6
acetyl          CC(=O)C1=CCCC1         CC(=O)C1=C[CH]CC1 + [H]         335.7
cyclobutyl      C1=C(C2CCC2)CCC1       [CH]1C=C(C2CCC2)CC1 + [H]       353.1
formyl          O=CC1=CCCC1            O=CC1=C[CH]CC1 + [H]            334.2
carbamoyl       NC(=O)C1=CCCC1         NC(=O)C1=C[CH]CC1 + [H]         340.5
aminomethyl     NCC1=CCCC1             NCC1=C[CH]CC1 + [H]             354.3
phenoxy         C1=C(Oc2ccccc2)CCC1    [CH]1C=C(Oc2ccccc2)CC1 + [H]    357.0
cyclopropyl     C1=C(C2CC2)CCC1        [CH]1C=C(C2CC2)CC1 + [H]        351.6
2-furyl         C1=C(c2ccco2)CCC1      [CH]1C=C(c2ccco2)CC1 + [H]      329.9
tert-butyl      CC(C)(C)C1=CCCC1       CC(C)(C)C1=C[CH]CC1 + [H]       354.2
allyl           C=CCC1=CCCC1           C=CCC1=C[CH]CC1 + [H]           352.8
propargyl       C#CCC1=CCCC1           C#CCC1=C[CH]CC1 + [H]           353.9
trimethylsilyl  C[Si](C)(C)C1=CCCC1    C[Si](C)(C)C1=C[CH]CC1 + [H]    348.6
methoxymethyl   COCC1=CCCC1            COCC1=C[CH]CC1 + [H]            352.4
cyano           N#CC1=CCCC1            N#CC1=C[CH]CC1 + [H]            339.0